# Isomers, calculated (gas phase, 298.15 K)

## C10H21NOS (±0.2 kcal/mol)

| isomer | relative enthalpy (kcal/mol) |
| --- | --- |
| CC[C@@H]1CN[C@](OC(C)C)(SC)C1 | 0.0 |
| CC[C@@H]1CN[C@@](OC(C)C)(SC)C1 | 0.7 |

## C8H8FNO (±0.2 kcal/mol)

| isomer | relative enthalpy (kcal/mol) |
| --- | --- |
| O/N=C/Cc1ccc(F)cc1 | 0.0 |
| O/N=C\Cc1ccc(F)cc1 | 0.5 |

## C7H10O3 (±0.2 kcal/mol)

| isomer | relative enthalpy (kcal/mol) |
| --- | --- |
| C/C=C/C(=O)OC[C@@H]1CO1 | 0.0 |
| C/C=C\C(=O)OC[C@@H]1CO1 | 1.9 |

## C11H14NP (±0.6 kcal/mol)

| isomer | relative enthalpy (kcal/mol) |
| --- | --- |
| CP(C)[C@@H](C#N)Cc1ccccc1 | 0.0 |
| CP(C)C=C=Cc1ccc(N)cc1 | 27.8 |
| CP(C)CC=C=Cc1ccncc1 | 36.1 |
| CP(C)[C@@H]1C=C1c1ccc(N)cc1 | 47.3 |